Calculated bond lengths and angles (isolated molecules, atoms numbered as in the SMILES, hydrogens last):

O=C(OC1(Br)CC1)c1ccc(CCc2ccnnn2)c(OCCl)c1:

| bond | length (Å) |
| --- | --- |
| O1=C2 | 1.201 |
| C2-O3 | 1.363 |
| O3-C4 | 1.395 |
| C4-Br5 | 1.913 |
| C4-C6 | 1.484 |
| C6-C7 | 1.520 |
| C2-C8 | 1.484 |
| C8:C9 | 1.389 |
| C9:C10 | 1.391 |
| C10:C11 | 1.390 |
| C11-C12 | 1.502 |
| C12-C13 | 1.541 |
| C13-C14 | 1.496 |
| C14:C15 | 1.385 |
| C15:C16 | 1.379 |
| C16:N17 | 1.337 |
| N17:N18 | 1.321 |
| N18:N19 | 1.321 |
| C11:C20 | 1.401 |
| C20-O21 | 1.378 |
| O21-C22 | 1.382 |
| C22-Cl23 | 1.796 |
| C20:C24 | 1.384 |
| C7-C4 | 1.484 |
| C24:C8 | 1.396 |
| N19:C14 | 1.341 |

| angle | value (degrees) |
| --- | --- |
| O1-C2-O3 | 123.5 |
| O1-C2-C8 | 124.9 |
| O3-C2-C8 | 111.6 |
| C2-O3-C4 | 116.0 |
| O3-C4-Br5 | 113.1 |
| O3-C4-C6 | 119.1 |
| O3-C4-C7 | 115.4 |
| Br5-C4-C6 | 119.5 |
| Br5-C4-C7 | 118.8 |
| C6-C4-C7 | 61.6 |
| C4-C6-C7 | 59.2 |
| C6-C7-C4 | 59.2 |
| C2-C8-C9 | 122.7 |
| C2-C8-C24 | 116.7 |

CN(C)c1ncnnc1Cl:

| bond | length (Å) |
| --- | --- |
| C1-N2 | 1.454 |
| N2-C3 | 1.457 |
| N2-C4 | 1.359 |
| C4:N5 | 1.328 |
| N5:C6 | 1.337 |
| C6:N7 | 1.320 |
| N7:N8 | 1.346 |
| N8:C9 | 1.304 |
| C9-Cl10 | 1.728 |
| C9:C4 | 1.430 |

| angle | value (degrees) |
| --- | --- |
| C1-N2-C3 | 113.2 |
| C1-N2-C4 | 117.0 |
| C3-N2-C4 | 121.8 |
| N2-C4-N5 | 118.5 |
| N2-C4-C9 | 124.7 |
| N5-C4-C9 | 116.6 |
| C4-N5-C6 | 116.7 |
| N5-C6-N7 | 127.7 |
| C6-N7-N8 | 116.1 |
| N7-N8-C9 | 119.6 |
| N8-C9-Cl10 | 115.1 |
| N8-C9-C4 | 122.7 |
| Cl10-C9-C4 | 122.0 |

CC(=O)CC(=O)/C=C\CBr:

| bond | length (Å) |
| --- | --- |
| C1-C2 | 1.502 |
| C2=O3 | 1.210 |
| C2-C4 | 1.524 |
| C4-C5 | 1.521 |
| C5=O6 | 1.216 |
| C5-C7 | 1.481 |
| C7=C8 | 1.340 |
| C8-C9 | 1.485 |
| C9-Br10 | 1.955 |

| angle | value (degrees) |
| --- | --- |
| C1-C2-O3 | 123.2 |
| C1-C2-C4 | 116.0 |
| O3-C2-C4 | 120.8 |
| C2-C4-C5 | 107.7 |
| C4-C5-O6 | 120.7 |
| C4-C5-C7 | 115.1 |
| O6-C5-C7 | 124.2 |
| C5-C7-C8 | 125.4 |
| C7-C8-C9 | 126.4 |
| C8-C9-Br10 | 108.6 |

c1ccc(O[C@@H]2CCC[C@@H]3CCCC[C@H]3CN2)cc1:

| bond | length (Å) |
| --- | --- |
| C1:C2 | 1.387 |
| C2:C3 | 1.395 |
| C3:C4 | 1.394 |
| C4-O5 | 1.361 |
| O5-C6 | 1.442 |
| C6-C7 | 1.519 |
| C7-C8 | 1.531 |
| C8-C9 | 1.529 |
| C9-C10 | 1.534 |
| C10-C11 | 1.539 |
| C11-C12 | 1.525 |
| C12-C13 | 1.539 |
| C13-C14 | 1.528 |
| C14-C15 | 1.529 |
| C15-C16 | 1.531 |
| C16-N17 | 1.459 |
| C4:C18 | 1.397 |
| C18:C19 | 1.385 |
| C19:C1 | 1.393 |
| N17-C6 | 1.428 |
| C15-C10 | 1.549 |

| angle | value (degrees) |
| --- | --- |
| C2-C1-C19 | 119.1 |
| C1-C2-C3 | 121.0 |
| C2-C3-C4 | 119.6 |
| C3-C4-O5 | 124.9 |
| C3-C4-C18 | 119.6 |
| O5-C4-C18 | 115.5 |
| C4-O5-C6 | 118.5 |
| O5-C6-C7 | 104.6 |
| O5-C6-N17 | 114.3 |
| C7-C6-N17 | 113.8 |
| C6-C7-C8 | 113.0 |
| C7-C8-C9 | 116.1 |
| C8-C9-C10 | 118.8 |
| C9-C10-C11 | 109.0 |